# Effects of one substituent, calculated (gas phase, 298.15 K)

## Bond dissociation enthalpy (±1.7 kJ/mol)

substituent: molecule, product, bond dissociation enthalpy (kJ/mol)
hydroxymethyl: OCCC(Br)CO, OCC[C](Br)CO + [H], 403
acetoxy: CC(=O)OCC(Br)CO, CC(=O)OC[C](Br)CO + [H], 408
vinyl: C=CCC(Br)CO, C=CC[C](Br)CO + [H], 413
H: CC(Br)CO, C[C](Br)CO + [H], 413
chloro: OCC(Br)CCl, OC[C](Br)CCl + [H], 414
methoxy: COCC(Br)CO, COC[C](Br)CO + [H], 414
cyano: N#CCC(Br)CO, N#CC[C](Br)CO + [H], 418
fluoro: OCC(Br)CF, OC[C](Br)CF + [H], 418

## Imine formation with methylamine with CN (±3 kJ/mol)

substituent: molecule, product, reaction enthalpy (kJ/mol)
bromo: O=C(C[N+](=O)[O-])c1cccc(Br)c1, CN=C(C[N+](=O)[O-])c1cccc(Br)c1 + O, -11
chloro: O=C(C[N+](=O)[O-])c1cccc(Cl)c1, CN=C(C[N+](=O)[O-])c1cccc(Cl)c1 + O, -11
carboxy: O=C(O)c1cccc(C(=O)C[N+](=O)[O-])c1, CN=C(C[N+](=O)[O-])c1cccc(C(=O)O)c1 + O, -10
isopropyl: CC(C)c1cccc(C(=O)C[N+](=O)[O-])c1, CN=C(C[N+](=O)[O-])c1cccc(C(C)C)c1 + O, -9
H: O=C(C[N+](=O)[O-])c1ccccc1, CN=C(C[N+](=O)[O-])c1ccccc1 + O, -9
amino: Nc1cccc(C(=O)C[N+](=O)[O-])c1, CN=C(C[N+](=O)[O-])c1cccc(N)c1 + O, -8
dimethylamino: CN(C)c1cccc(C(=O)C[N+](=O)[O-])c1, CN=C(C[N+](=O)[O-])c1cccc(N(C)C)c1 + O, -7
cyclopropyl: O=C(C[N+](=O)[O-])c1cccc(C2CC2)c1, CN=C(C[N+](=O)[O-])c1cccc(C2CC2)c1 + O, -7

## Proton affinity (±2 kJ/mol)

substituent: molecule, product, proton affinity (kJ/mol)
carboxy: O=C(O)c1cc(CO)n[nH]1, O=C(O)c1cc(CO)[nH+][nH]1, 900
bromo: OCc1cc(Br)[nH]n1, OCc1cc(Br)[nH][nH+]1, 908
ethynyl: C#Cc1cc(CO)n[nH]1, C#Cc1cc(CO)[nH+][nH]1, 915
H: OCc1cc[nH]n1, OCc1cc[nH][nH+]1, 920
methylthio: CSc1cc(CO)n[nH]1, CSc1cc(CO)[nH+][nH]1, 935
ethyl: CCc1cc(CO)n[nH]1, CCc1cc(CO)[nH+][nH]1, 944
tert-butyl: CC(C)(C)c1cc(CO)n[nH]1, CC(C)(C)c1cc(CO)[nH+][nH]1, 950
dimethylamino: CN(C)c1cc(CO)n[nH]1, CN(C)c1cc(CO)[nH+][nH]1, 972